**Computed reaction enthalpies from bond strengths (isolated molecules, 298.15 K, bond dissociation enthalpies in kJ/mol, from a machine-learned potential, ±2 kJ/mol)**

CON1CCN(Br)CC1 + [H][H] -> Br + CON1CCNCC1: ΔH -125.4 kJ/mol
  broken: Br-N in CON1CCN(Br)CC1 201.0, H-H in [H][H] 435.4
  formed: Br-H in Br 364.7, N-H in CON1CCNCC1 397.1